## Tautomers, calculated (gas phase, 298.15 K, ±0.018 eV)

tautomer A: tautomer B | ΔH (A to B) (eV) | ΔG (A to B) (eV) | B at equilibrium (%)
- CC(=O)OCC=C(N)O: CC(=O)OCCC(N)=O | -0.700 | -0.728 | >99
- CC(=O)OCCC(=N)O: CC(=O)OCCC(N)=O | -0.500 | -0.493 | >99
- C=C(O)OCC=C(N)O: CC(=O)OCCC(N)=O | -2.146 | -2.164 | >99
- C=C(O)OCCC(=N)O: CC(=O)OCCC(N)=O | -1.631 | -1.640 | >99
- C=C(O)OCCC1CO1: CC(=O)OCCC1CO1 | -1.115 | -1.138 | >99
- C=C(O)OCCC=C(O)O: CC(=O)OCCCC(=O)O | -2.206 | -2.249 | >99
- C=C(O)OCCCC(=O)O: CC(=O)OCCCC(=O)O | -1.110 | -1.133 | >99
- CC(=O)OCCC=C(O)O: CC(=O)OCCCC(=O)O | -0.945 | -0.982 | >99
- C=C(O)OCCCCO: CC(=O)OCCCCO | -1.131 | -1.194 | >99
- C=C(O)OCCCc1ccccc1: CC(=O)OCCCc1ccccc1 | -1.135 | -1.111 | >99
- C=C(O)OCCF: CC(=O)OCCF | -1.130 | -1.150 | >99
- C=C(O)OCCOC(F)(F)F: CC(=O)OCCOC(F)(F)F | -1.137 | -1.154 | >99
- C=C(O)OCCOS(=O)(=O)O: CC(=O)OCCOS(=O)(=O)O | -1.361 | -1.372 | >99